Calculated positions (Å) and forces (kcal/mol/Å, ±0.2), one bond to hydrogen stretched or pressed. Atoms in the order of the SMILES, hydrogens last

| molecule | bond | relaxed length (Å) | length (Å) | force on H, away from its neighbour (kcal/mol/Å) | energy above the relaxed shape (kcal/mol) |
| --- | --- | --- | --- | --- | --- |
| C/N=C(/C#N)CC1CC1 | C1–H12 | 1.089 | 1.198 | -60.8 | 3.7 |

**C/N=C(/C#N)CC1CC1**

atom x y z Fx Fy Fz
C1 1.916 -1.890 -0.896 -3.0 -51.2 -16.6
N2 1.029 -1.140 -1.762 1.7 -2.4 -0.2
C3 -0.017 -0.596 -1.284 -0.5 -0.1 0.8
C4 -0.823 0.169 -2.222 1.0 -0.5 0.7
N5 -1.515 0.797 -2.905 -0.7 0.4 -0.6
C6 -0.537 -0.584 0.136 0.3 -0.3 -0.3
C7 -0.051 0.637 0.880 -0.7 0.0 0.0
C8 -0.893 1.206 1.985 0.0 -0.1 -0.5
C9 -0.764 1.946 0.682 0.5 0.0 0.1
H10 2.927 -1.530 -1.069 0.3 -2.2 -1.0
H11 1.695 -1.827 0.169 -0.4 -2.1 -0.3
H12 1.887 -3.038 -1.238 1.6 58.2 17.5
H13 -1.627 -0.569 0.099 -0.3 0.0 0.1
H14 -0.242 -1.496 0.651 -0.1 0.0 0.0
H15 1.021 0.691 1.012 0.3 0.1 0.0
H16 -0.389 1.607 2.849 0.1 0.1 0.4
H17 -1.834 0.718 2.192 0.0 0.0 0.1
H18 -1.615 1.953 0.018 -0.1 0.1 0.1
H19 -0.170 2.846 0.668 -0.2 -0.1 0.0